Computed geometry (gas phase, Å, at the energy minimum):

NC[C@H]1C[C@H](O)CS1, C5H11NOS:

19
NC[C@H]1C[C@H](O)CS1
H 2.6162 -0.5707 -0.1767
C 1.6444 -0.4130 -0.6432
H -2.5778 1.0418 0.3136
H 0.7169 -1.9656 0.5486
H 1.0768 -2.4617 -1.1274
H -1.3084 1.9846 1.0917
H -0.7823 1.3163 -1.2395
C -1.5633 0.9884 0.7229
S -0.8742 -1.0609 -1.0375
H -1.9741 0.3506 2.6199
H 1.3136 1.6769 -0.2144
O 1.9084 -0.1367 -2.0070
C 0.8765 0.7113 0.0351
C -0.5939 0.6449 -0.4027
H 0.9160 0.5683 1.1155
C 0.7576 -1.6409 -0.4897
H -1.7935 -0.8551 1.5402
N -1.4290 0.0452 1.8262
H 1.0701 -0.2235 -2.4754

Rotational constants (GHz): 2.881, 1.325, 1.164

NC[C@H]1C[C@H](O)OC[C@@H](Cl)[C@H]2N(CCO)CCC[C@@]12Cl, C13H24Cl2N2O3:

44
NC[C@H]1C[C@H](O)OC[C@@H](Cl)[C@H]2N(CCO)CCC[C@@]12Cl
C -0.6160 1.5176 -0.9383
H -0.3770 1.6435 1.6906
H 3.0270 0.1571 -2.2185
C -2.4821 1.2374 1.6664
O 1.0857 -2.3331 -3.5199
H 0.9126 1.0166 -3.5676
C -0.0478 0.0731 -0.8357
H -0.8941 -0.5327 -1.1765
H 1.6302 0.9824 1.2850
H 2.0579 -0.6265 1.8554
C 2.8072 -0.1598 -0.1125
H 1.1161 -2.2450 -2.5577
C -0.6855 -0.5211 1.6311
C 2.3207 0.4192 -1.4312
N 1.0313 -0.1619 -1.7880
H 2.2805 1.5139 -1.3863
C 1.7472 -0.0581 0.9782
H 2.4548 -0.8688 -4.0373
H -2.3251 2.7302 -0.4339
H 0.3249 -0.7949 3.5255
O -2.6976 0.8415 0.3149
H -1.5714 -0.9832 1.1897
C -2.1231 1.6762 -0.6502
N -1.6268 -1.5334 3.6016
H -2.6352 1.4165 -1.5775
Cl 0.3556 2.8516 -0.1870
H -1.4597 -1.7544 4.5735
C 0.6742 0.0126 -3.1859
H -1.0116 0.9779 3.1686
H 1.0172 -1.0044 -5.0495
C 0.3801 -0.5589 0.5245
H 3.0648 -1.2077 -0.2639
H -0.4021 -0.1407 -3.2868
Cl 0.5588 -2.3419 0.1140
H -2.9516 -0.1366 2.9289
C -1.0613 0.9007 2.0820
H 3.7106 0.3616 0.2057
H 0.1152 -2.2931 2.6200
C 1.3744 -1.0479 -4.0213
H -2.6767 2.3136 1.7347
H -2.1196 -2.3263 3.2086
O -3.4115 0.5676 2.4408
C -0.3571 -1.3472 2.8783
H -0.5143 1.7670 -1.9925

Rotational constants (GHz): 0.404, 0.239, 0.200

NC[C@H]1C[C@H](OC(N)=O)C[C@H](NCn2ncnn2)S1, C9H17N7O2S:

36
NC[C@H]1C[C@H](OC(N)=O)C[C@H](NCn2ncnn2)S1
H 0.6398 1.1395 -1.8959
H 0.9286 -4.4943 -0.0384
C -0.4813 -0.6366 -1.4740
H -3.9914 0.2503 -3.8876
C -2.5072 -0.1965 -2.6005
C 1.5110 -1.8651 -0.4881
N -0.0242 3.5615 3.0930
H 1.2647 -1.2537 -2.5334
N 0.5736 2.4072 2.8464
S 2.2845 -0.3164 0.0677
O -3.0663 0.0517 -1.5605
H -1.1661 -0.9999 -0.7067
N -3.0943 -0.1908 -3.8266
C -0.9891 3.1777 3.9160
H 1.7956 2.4944 -0.1125
N 0.0232 1.3728 3.4578
N 1.1695 2.0879 0.5680
C 1.6725 2.2500 1.9070
C 0.0064 0.7509 -1.0941
H 2.2464 1.3953 2.2695
O -1.2102 -0.5616 -2.7126
H 2.3614 -2.4822 -0.7884
H -2.5093 -0.2079 -4.6396
N 0.2327 -3.8791 0.3617
H -1.6974 3.8569 4.3519
H 0.2064 -2.5712 -2.0485
C 0.7993 -2.5762 0.6729
C 0.6412 -1.6255 -1.7193
C 0.7877 0.7450 0.2066
H -0.0007 -1.9499 1.0687
H 0.1659 0.3538 1.0138
H -0.5260 -3.8073 -0.3013
H 1.5198 -2.6962 1.4810
H 2.2672 3.1555 1.9669
N -0.9807 1.8494 4.1519
H -0.8532 1.4109 -0.9726

Rotational constants (GHz): 0.417, 0.210, 0.173

NC[C@H]1C[C@H](OCO)S[C@H](O)S1, C6H13NO3S2:

25
NC[C@H]1C[C@H](OCO)S[C@H](O)S1
S -0.3072 2.0237 0.5928
H 3.3485 -0.8129 -0.2510
H 1.7840 -0.1045 1.2307
H -3.1460 -0.2587 0.2917
C -1.1372 0.4321 0.3173
N -2.8660 0.8872 1.9962
H -2.9766 1.4577 -0.0793
O 3.1085 -1.6686 0.1230
H -1.5142 -0.9802 -1.2366
H -1.1921 0.6620 -1.8247
O 0.8453 -1.5208 -0.4223
C -2.6201 0.6540 0.5786
H 1.9219 -3.2134 -0.2992
C 0.5377 -0.5035 -1.3519
O 2.0116 0.8264 1.3409
H -2.3772 1.7159 2.3098
C 2.0710 -2.1941 -0.6402
H 0.6317 -0.8882 -2.3721
C 1.4281 1.5730 0.3220
S 1.7226 0.8844 -1.3417
H 1.9387 2.5349 0.3018
H -0.7684 -0.2830 1.0522
H 2.3046 -2.1766 -1.7092
C -0.8986 -0.0887 -1.0903
H -3.8507 1.0419 2.1613

Rotational constants (GHz): 1.132, 0.514, 0.460